# Computed geometry (isolated molecules, Å, at the energy minimum)

23
C8H12O3
H 0.40 -2.28 0.99
H 1.55 -0.46 -0.23
C 0.75 0.25 0.02
C -1.64 -2.01 1.57
C 0.00 0.58 -1.29
H 1.76 0.53 -2.52
H 0.65 2.20 1.00
C 2.66 1.75 0.59
O -3.17 -0.55 0.44
H 0.26 1.01 -3.35
H 3.06 2.66 1.00
O -1.20 0.45 -1.37
C -2.85 -1.46 1.37
H -0.68 -1.79 -0.32
C -0.46 -1.65 0.74
H 1.09 2.13 -2.25
H 3.38 1.04 0.19
C 1.36 1.49 0.58
H -3.70 -1.73 1.98
H -1.54 -2.72 2.38
C 0.83 1.08 -2.43
H -2.38 -0.23 -0.04
O -0.13 -0.28 0.97

Structure: C=C[C@@H](OC/C=C\O)C(C)=O

15
C5H7NO2
H 0.93 0.16 -1.79
C 1.44 0.35 -0.86
C -0.83 0.05 0.28
O -1.08 2.34 0.17
C -1.47 -1.12 0.34
H 2.22 1.09 -0.90
H -0.92 -2.02 0.53
H 0.89 1.01 1.17
N -1.66 1.26 0.06
H -2.54 -1.16 0.20
C 0.61 0.30 0.40
O -2.84 1.13 -0.20
H 2.47 -0.85 0.71
C 1.59 -0.80 0.10
H 1.20 -1.75 -0.22

Structure: C=C(C1CC1)[N+](=O)[O-]

32
C11H11N7O3
N 1.84 0.42 0.68
N -3.83 -2.66 -1.75
C -0.48 0.65 1.48
O 0.01 -1.85 0.34
C -1.19 1.70 1.99
H 0.35 2.49 -0.31
C -3.44 -1.69 -0.91
N -1.35 -0.10 0.74
C 0.97 0.36 1.74
O 5.20 -0.58 0.47
H 1.26 -0.34 -1.21
H -0.15 1.64 -1.83
N -2.60 0.44 0.74
O 1.33 0.17 2.89
H -4.08 -0.91 -0.56
H -3.37 2.14 1.64
H -0.82 2.48 2.62
C -2.12 -1.98 -0.67
C 0.61 1.79 -1.08
C 2.06 1.70 -1.47
C 1.43 0.59 -0.69
C -1.07 -1.35 0.16
H 2.75 2.34 -0.94
N -2.82 -3.51 -2.03
C 3.15 0.01 0.93
C -2.50 1.53 1.48
N -1.78 -3.11 -1.38
H 3.40 -0.16 1.97
N 3.96 -0.17 -0.04
H -4.73 -2.82 -2.16
H 5.71 -0.72 -0.33
H 2.31 1.49 -2.50

Structure: O=C(c1ccnn1C(=O)c1c[nH]nn1)N(/C=N/O)C1CC1

26
C8H14O3S
H 1.85 3.31 -0.26
H -0.15 -4.45 0.12
H 1.44 1.37 0.44
H -1.23 -3.19 -1.64
C 0.75 -1.21 0.75
H -1.97 0.70 -2.49
C -0.01 -0.13 0.90
H -2.21 1.19 -0.79
H 1.73 -1.10 0.28
O 0.96 0.28 -2.08
H 1.10 -3.11 1.66
H -1.53 -0.44 -1.17
H -0.48 4.12 1.60
S 0.06 1.30 -1.48
H 1.49 4.95 0.49
H 0.85 -3.35 -0.84
C 0.14 3.47 1.00
C 0.01 -3.40 -0.15
H -1.01 -0.20 1.33
O -0.37 2.20 1.01
C 1.23 3.92 0.37
C 0.32 -2.59 1.10
C -1.59 0.61 -1.47
H -0.58 -2.56 1.72
O -1.16 -2.86 -0.75
C 0.37 1.20 0.36

Structure: C=CO[C@@H](/C=C/CCO)[S@](C)=O